Conformers (computed, gas phase, atoms numbered as in the SMILES, hydrogens last, ±0.4 kJ/mol)

**COC(=O)COC(=O)OCC(N)=O**

| conformer | shape | ΔE (kJ/mol) |
| --- | --- | --- |
| 1 | C1-O2-C3-O4 -1°; O2-C3-C5-O6 178°; C3-C5-O6-C7 70°; C5-O6-C7-O8 17°; O6-C7-O9-C10 177°; hydrogen bond N12-H···O4 2.23 Å | 0.0 |
| 2 | C1-O2-C3-O4 -1°; O2-C3-C5-O6 -178°; C3-C5-O6-C7 72°; C5-O6-C7-O8 7°; O6-C7-O9-C10 -176° | 10.1 |
| 3 | C1-O2-C3-O4 3°; O2-C3-C5-O6 9°; C3-C5-O6-C7 71°; C5-O6-C7-O8 3°; O6-C7-O9-C10 -179° | 10.5 |
| 4 | C1-O2-C3-O4 3°; O2-C3-C5-O6 9°; C3-C5-O6-C7 70°; C5-O6-C7-O8 4°; O6-C7-O9-C10 -176° | 13.1 |
| 5 | C1-O2-C3-O4 -1°; O2-C3-C5-O6 -176°; C3-C5-O6-C7 70°; C5-O6-C7-O8 11°; O6-C7-O9-C10 -4°; hydrogen bond N12-H···O4 2.14 Å | 13.5 |

**C=C(/C=C/[C@@H]1CO1)[N+](=O)[O-]**

| conformer | shape | ΔE (kJ/mol) |
| --- | --- | --- |
| 1 | C1-C2-C3-C4 35°; C3-C4-C5-C6 -151°; C1-C2-N8-O9 178° | 0.0 |
| 2 | C1-C2-C3-C4 178°; C3-C4-C5-C6 71°; C1-C2-N8-O9 148° | 2.1 |
| 3 | C1-C2-C3-C4 -38°; C3-C4-C5-C6 66°; C1-C2-N8-O9 0° | 2.5 |
| 4 | C1-C2-C3-C4 35°; C3-C4-C5-C6 70°; C1-C2-N8-O9 -179° | 3.3 |
| 5 | C1-C2-C3-C4 -175°; C3-C4-C5-C6 -37°; C1-C2-N8-O9 34° | 14.0 |